## Geometry (computed, gas phase, Å, at the energy minimum)

41
C12H24N2O2S
C -2.064 0.008 0.727
C -0.221 0.211 -1.003
C -2.636 0.055 -1.760
C -1.127 0.574 1.790
H -0.434 0.920 -4.289
H -0.708 -1.669 -1.598
S 2.845 0.140 2.675
N -0.029 -1.234 -0.991
H -2.633 -1.038 -1.825
N 0.150 0.786 -2.304
H 0.178 1.796 -2.227
H 2.019 -1.458 -0.571
H 1.676 -1.239 -2.289
C -1.693 0.523 -0.657
H 1.280 -2.771 -1.479
H 1.471 1.951 2.331
H -0.602 -0.668 -3.579
H 1.894 -2.031 2.648
H -2.391 1.745 -3.060
H -2.010 -1.082 0.734
C 2.495 -1.458 3.348
H 1.996 -1.344 4.306
H -1.273 1.658 1.863
O 3.577 0.877 3.665
O 3.407 -0.055 1.369
H -3.660 0.338 -1.507
H -1.368 0.155 2.770
H 0.473 -0.785 1.426
H 0.804 0.835 3.520
H 0.503 1.923 0.056
C -2.226 0.664 -3.098
C -0.750 0.398 -3.386
C 1.245 0.900 2.524
C 0.671 0.840 0.064
H -3.096 0.287 0.955
C 0.339 0.299 1.452
H 3.466 -1.928 3.483
C 1.309 -1.689 -1.364
H 1.719 0.675 -0.178
H -1.753 1.619 -0.632
H -2.842 0.273 -3.910

Structure: CN[C@]12C[C@@H](CS(C)(=O)=O)CC[C@@H]1CCCN2